Relaxed molecules, calculated positions (Å). Atoms in the order of the SMILES, hydrogens last

# COC(=O)/C=C/C=C\C=C/B(O)O

24
COC(=O)/C=C/C=C\C=C/B(O)O
C 3.561 4.273 -0.788
O 2.707 3.569 0.119
C 2.061 2.524 -0.430
O 2.186 2.200 -1.586
C 1.204 1.854 0.565
C 0.479 0.779 0.215
C -0.379 0.077 1.140
C -1.121 -1.021 0.863
C -1.173 -1.681 -0.425
C -1.892 -2.791 -0.706
B -2.814 -3.619 0.240
O -3.439 -4.756 -0.200
O -3.040 -3.255 1.534
H 4.320 3.605 -1.187
H 4.015 5.066 -0.205
H 2.980 4.684 -1.611
H 1.188 2.260 1.567
H 0.559 0.443 -0.810
H -0.421 0.477 2.146
H -1.721 -1.448 1.653
H -0.581 -1.247 -1.221
H -1.804 -3.147 -1.729
H -3.244 -4.971 -1.111
H -3.632 -3.876 1.965

# C=C/C=C(\C(=O)c1cccs1)[C@@H]1CO1

24
C=C/C=C(\C(=O)c1cccs1)[C@@H]1CO1
C 0.504 3.332 -0.189
C 0.480 2.024 -0.474
C 1.216 1.049 0.311
C 1.256 -0.280 0.109
C 0.543 -1.005 -0.987
O 1.169 -1.723 -1.750
C -0.916 -0.894 -1.077
C -1.802 -0.316 -0.195
C -3.146 -0.462 -0.608
C -3.248 -1.145 -1.792
S -1.730 -1.622 -2.404
C 2.134 -1.158 0.926
C 1.797 -1.490 2.315
O 2.828 -0.547 2.005
H 1.072 3.709 0.652
H -0.035 4.049 -0.790
H -0.092 1.675 -1.325
H 1.837 1.436 1.112
H -1.487 0.190 0.704
H -3.995 -0.082 -0.062
H -4.147 -1.390 -2.333
H 2.715 -1.875 0.356
H 0.904 -1.056 2.748
H 2.144 -2.421 2.745

# OC/C(=N\O)c1ccncc1

19
OC/C(=N\O)c1ccncc1
O 1.109 1.025 -2.608
C 1.487 0.728 -1.278
C 0.336 0.860 -0.311
N -0.209 1.992 -0.048
O 0.419 3.024 -0.766
C -0.237 -0.311 0.378
C -0.221 -1.570 -0.218
C -0.791 -2.642 0.461
N -1.350 -2.546 1.668
C -1.357 -1.334 2.231
C -0.824 -0.199 1.639
H 0.821 1.941 -2.611
H 2.290 1.386 -0.938
H 1.861 -0.290 -1.279
H -0.073 3.799 -0.485
H 0.201 -1.720 -1.201
H -0.796 -3.625 0.010
H -1.810 -1.271 3.213
H -0.855 0.754 2.143